Conformers, computed (isolated molecules, atoms numbered as in the SMILES, hydrogens last, from a machine-learned potential, ±0.1 kcal/mol):

CC(=O)c1ccc(C(C)(C)C)cc1C(N)=O:

| conformer | shape | relative energy (kcal/mol) |
| --- | --- | --- |
| 1 | C1-C2-C4-C5 38°; C6-C7-C8-C9 121°; C12-C13-C14-N15 144°; C13-C14-N15-H32 15°; hydrogen bond N15-H···O3 1.82 Å | 0.00 |
| 2 | C1-C2-C4-C5 39°; C6-C7-C8-C9 -179°; C12-C13-C14-N15 142°; C13-C14-N15-H32 17°; hydrogen bond N15-H···O3 1.84 Å | 0.11 |
| 3 | C1-C2-C4-C5 -115°; C6-C7-C8-C9 1°; C12-C13-C14-N15 -141°; C13-C14-N15-H32 173° | 0.45 |

CC(=O)N[SiH2]OCS(C)(=O)=O:

| conformer | shape | relative energy (kcal/mol) |
| --- | --- | --- |
| 1 | C1-C2-N4-Si5 -170°; C2-N4-Si5-O6 55°; N4-Si5-O6-C7 68°; Si5-O6-C7-S8 -93°; O6-C7-S8-C9 -48° | 0.00 |
| 2 | C1-C2-N4-Si5 -177°; C2-N4-Si5-O6 180°; N4-Si5-O6-C7 -66°; Si5-O6-C7-S8 107°; O6-C7-S8-C9 58°; hydrogen bond N4-H···O11 2.05 Å | 0.01 |
| 3 | C1-C2-N4-Si5 178°; C2-N4-Si5-O6 64°; N4-Si5-O6-C7 -104°; Si5-O6-C7-S8 -94°; O6-C7-S8-C9 -63° | 1.53 |
| 4 | C1-C2-N4-Si5 -175°; C2-N4-Si5-O6 -67°; N4-Si5-O6-C7 93°; Si5-O6-C7-S8 -140°; O6-C7-S8-C9 63° | 2.23 |
| 5 | C1-C2-N4-Si5 -10°; C2-N4-Si5-O6 -86°; N4-Si5-O6-C7 -94°; Si5-O6-C7-S8 66°; O6-C7-S8-C9 60° | 2.54 |

O=C([C@@H]1CCN[C@@H](/C=N/O)C1)N(c1ccccc1)[C@@H](O)B(O)O:

| conformer | shape | relative energy (kcal/mol) |
| --- | --- | --- |
| 1 | O1-C2-C3-C4 74°; N6-C7-C8-N9 121°; C8-N9-O10-H32 -1°; O1-C2-N12-C13 -175°; C2-N12-C13-C14 82°; C2 on C3 axial; C8 on C7 equatorial; hydrogen bond O23-H···O20 2.28 Å | 0.00 |
| 2 | O1-C2-C3-C4 66°; N6-C7-C8-N9 125°; C8-N9-O10-H32 -179°; O1-C2-N12-C13 -162°; C2-N12-C13-C14 -113°; hydrogen bond O20-H···O23 2.23 Å; hydrogen bond O22-H···O1 1.86 Å | 1.83 |
| 3 | O1-C2-C3-C4 -148°; N6-C7-C8-N9 129°; C8-N9-O10-H32 179°; O1-C2-N12-C13 -163°; C2-N12-C13-C14 69°; hydrogen bond O22-H···O20 2.19 Å | 7.46 |
| 4 | O1-C2-C3-C4 31°; N6-C7-C8-N9 -127°; C8-N9-O10-H32 -179°; O1-C2-N12-C13 165°; C2-N12-C13-C14 82°; hydrogen bond O20-H···O1 2.25 Å | 7.88 |
| 5 | O1-C2-C3-C4 31°; N6-C7-C8-N9 -12°; C8-N9-O10-H32 -179°; O1-C2-N12-C13 175°; C2-N12-C13-C14 90°; hydrogen bond O20-H···O23 2.17 Å | 8.36 |

O=C([C@@H]1CCN[C@@H](/C=N/O)C1)N(c1ccccc1)[C@H](O)B(O)O:

| conformer | shape | relative energy (kcal/mol) |
| --- | --- | --- |
| 1 | O1-C2-C3-C4 91°; N6-C7-C8-N9 -120°; C8-N9-O10-H32 180°; O1-C2-N12-C13 -167°; C2-N12-C13-C14 105°; C2 on C3 axial; C8 on C7 equatorial; hydrogen bond O20-H···O1 2.22 Å; hydrogen bond O22-H···O20 2.11 Å | 0.00 |
| 2 | O1-C2-C3-C4 50°; N6-C7-C8-N9 126°; C8-N9-O10-H32 -179°; O1-C2-N12-C13 159°; C2-N12-C13-C14 117°; hydrogen bond O20-H···O1 2.19 Å | 5.27 |
| 3 | O1-C2-C3-C4 102°; N6-C7-C8-N9 -119°; C8-N9-O10-H32 180°; O1-C2-N12-C13 1°; C2-N12-C13-C14 -54°; C2 on C3 axial; C8 on C7 equatorial | 6.90 |

O=C([C@@H]1CCN[C@H](/C=N/O)C1)N(c1ccccc1)[C@@H](O)B(O)O:

| conformer | shape | relative energy (kcal/mol) |
| --- | --- | --- |
| 1 | O1-C2-C3-C4 26°; N6-C7-C8-N9 121°; C8-N9-O10-H32 180°; O1-C2-N12-C13 -165°; C2-N12-C13-C14 72°; C2 on C3 equatorial; C8 on C7 equatorial; hydrogen bond O20-H···O22 2.22 Å; hydrogen bond O23-H···O1 1.86 Å | 0.00 |
| 2 | O1-C2-C3-C4 63°; N6-C7-C8-N9 120°; C8-N9-O10-H32 180°; O1-C2-N12-C13 165°; C2-N12-C13-C14 80°; C2 on C3 equatorial; C8 on C7 equatorial; hydrogen bond O20-H···O1 2.20 Å; hydrogen bond O23-H···O20 2.12 Å | 1.04 |
| 3 | O1-C2-C3-C4 73°; N6-C7-C8-N9 128°; C8-N9-O10-H32 178°; O1-C2-N12-C13 -160°; C2-N12-C13-C14 82°; C2 on C3 equatorial; C8 on C7 equatorial; hydrogen bond O22-H···O20 2.22 Å; hydrogen bond O23-H···O1 1.96 Å | 3.46 |
| 4 | O1-C2-C3-C4 27°; N6-C7-C8-N9 -18°; C8-N9-O10-H32 -178°; O1-C2-N12-C13 1°; C2-N12-C13-C14 57°; C2 on C3 equatorial; C8 on C7 equatorial; hydrogen bond O23-H···O20 2.17 Å | 6.51 |
| 5 | O1-C2-C3-C4 27°; N6-C7-C8-N9 13°; C8-N9-O10-H32 178°; O1-C2-N12-C13 -4°; C2-N12-C13-C14 52°; C2 on C3 equatorial; C8 on C7 equatorial | 9.27 |

N#C[C@@]1(/C=N/[C@H]2C[C@H]3C[C@@]3(Cl)[C@@H]2O)CC[C@H](OC(F)(F)F)CO1:

| conformer | shape | relative energy (kcal/mol) |
| --- | --- | --- |
| 1 | C2-C3-C4-N5 91°; C4-N5-C6-C7 114°; C10-C12-O13-H32 48°; C15-C16-O17-C18 137°; C16-O17-C18-F19 176°; C2 on C3 axial; C4 on C3 equatorial; O17 on C16 axial | 0.00 |
| 2 | C2-C3-C4-N5 53°; C4-N5-C6-C7 120°; C10-C12-O13-H32 47°; C15-C16-O17-C18 176°; C16-O17-C18-F19 -42°; C2 on C3 axial; C4 on C3 equatorial; O17 on C16 axial | 0.97 |
| 3 | C2-C3-C4-N5 72°; C4-N5-C6-C7 114°; C10-C12-O13-H32 48°; C15-C16-O17-C18 177°; C16-O17-C18-F19 -161°; C2 on C3 axial; C4 on C3 equatorial; O17 on C16 axial | 0.97 |
| 4 | C2-C3-C4-N5 25°; C4-N5-C6-C7 136°; C10-C12-O13-H32 -27°; C15-C16-O17-C18 137°; C16-O17-C18-F19 -63°; C2 on C3 axial; C4 on C3 equatorial; O17 on C16 axial | 4.14 |